**Conformers, calculated (isolated molecules, atoms numbered as in the SMILES, hydrogens last, from a machine-learned potential, ±0.004 eV)**

**C=C(C)C(=O)CC=O**

{"conformer": "1", "shape": "C1-C2-C4-O5 171°; C2-C4-C6-C7 83°; C4-C6-C7-O8 -118°", "relative_energy_ev": 0.000}
{"conformer": "2", "shape": "C1-C2-C4-O5 180°; C2-C4-C6-C7 -178°; C4-C6-C7-O8 -128°", "relative_energy_ev": 0.023}
{"conformer": "3", "shape": "C1-C2-C4-O5 179°; C2-C4-C6-C7 -78°; C4-C6-C7-O8 1°", "relative_energy_ev": 0.054}
{"conformer": "4", "shape": "C1-C2-C4-O5 175°; C2-C4-C6-C7 -74°; C4-C6-C7-O8 -125°", "relative_energy_ev": 0.076}
{"conformer": "5", "shape": "C1-C2-C4-O5 -2°; C2-C4-C6-C7 -88°; C4-C6-C7-O8 113°", "relative_energy_ev": 0.101}

**CC(=O)Oc1ccnc(Br)n1**

{"conformer": "1", "shape": "C1-C2-O4-C5 -178°; C2-O4-C5-C6 43°", "relative_energy_ev": 0.000}
{"conformer": "2", "shape": "C1-C2-O4-C5 -39°; C2-O4-C5-C6 159°", "relative_energy_ev": 0.100}

**CS(=O)(=O)CNC(=O)c1cccc(CO)c1**

{"conformer": "1", "shape": "C1-S2-C5-N6 69°; S2-C5-N6-C7 -97°; C5-N6-C7-O8 -5°; N6-C7-C9-C10 -162°; C12-C13-C14-O15 -141°", "relative_energy_ev": 0.000}
{"conformer": "2", "shape": "C1-S2-C5-N6 69°; S2-C5-N6-C7 -97°; C5-N6-C7-O8 -4°; N6-C7-C9-C10 18°; C12-C13-C14-O15 49°", "relative_energy_ev": 0.001}
{"conformer": "3", "shape": "C1-S2-C5-N6 -68°; S2-C5-N6-C7 96°; C5-N6-C7-O8 6°; N6-C7-C9-C10 -163°; C12-C13-C14-O15 132°", "relative_energy_ev": 0.009}
{"conformer": "4", "shape": "C1-S2-C5-N6 70°; S2-C5-N6-C7 -96°; C5-N6-C7-O8 -5°; N6-C7-C9-C10 23°; C12-C13-C14-O15 159°", "relative_energy_ev": 0.014}
{"conformer": "5", "shape": "C1-S2-C5-N6 -68°; S2-C5-N6-C7 97°; C5-N6-C7-O8 5°; N6-C7-C9-C10 -17°; C12-C13-C14-O15 -12°", "relative_energy_ev": 0.021}